Isomers, computed (gas phase, 298.15 K, ±0.4 kcal/mol)

**C17H14N4O2**

{"isomer": "O=C(O)[C@@H]1CCc2cc3c(/C=C\\c4ncc[nH]4)cnnc3cc21", "enthalpy_above_the_lowest_of_these_kcal_per_mol": 1.7}
{"isomer": "O=C(O)[C@@H]1CCc2cc3c(/C=C/c4ncc[nH]4)cnnc3cc21", "enthalpy_above_the_lowest_of_these_kcal_per_mol": 0.0}

**C8H13NO2**

{"isomer": "C=C/C=N/OC(=O)CC(C)C", "enthalpy_above_the_lowest_of_these_kcal_per_mol": 11.7}
{"isomer": "NC/C=C/C(=O)OCC1CC1", "enthalpy_above_the_lowest_of_these_kcal_per_mol": 0.0}